Electron affinities of radicals, calculated (isolated molecules, 298.15 K, ±0.6 kcal/mol)

radical	anion	electron affinity (kcal/mol)
N#C[CH]C1NC1c1ccc(N)cc1	N#C[CH-]C1NC1c1ccc(N)cc1	40.9
N#CCC1[N]C1c1ccc(N)cc1	N#CCC1[N-]C1c1ccc(N)cc1	41.5
N#C[CH]C1NC1CF	N#C[CH-]C1NC1CF	44.1
N#CCC1[N]C1CF	N#CCC1[N-]C1CF	45.0
N#C[CH]C1NC1c1ccc(Cl)cc1	N#C[CH-]C1NC1c1ccc(Cl)cc1	46.1
N#CCC1NC1c1ccc([NH])cc1	N#CCC1NC1c1ccc([NH-])cc1	46.2
N#Cc1ccc(C2[N]C2c2ccccc2)cc1	N#Cc1ccc(C2[N-]C2c2ccccc2)cc1	47.4
N#CCC1[N]C1c1ccc(Cl)cc1	N#CCC1[N-]C1c1ccc(Cl)cc1	48.1